**Weakest bonds of unstable molecules, calculated (gas phase, 298.15 K, from a machine-learned potential, ±0.4 kcal/mol)**

{"molecule": "CN(C[SiH3])[N+](=O)[O-]", "weakest_bond": "N-N", "bond_dissociation_enthalpy_kcal_per_mol": 43.6}